Conformers, computed (isolated molecules, atoms numbered as in the SMILES, hydrogens last, ±0.4 kJ/mol)

CS/C=C(\C)O:

| conformer | shape | relative energy (kJ/mol) |
| --- | --- | --- |
| 1 | C1-S2-C3-C4 -112°; C3-C4-O6-H14 1° | 0.0 |
| 2 | C1-S2-C3-C4 114°; C3-C4-O6-H14 -1° | 0.1 |
| 3 | C1-S2-C3-C4 120°; C3-C4-O6-H14 179° | 5.9 |
| 4 | C1-S2-C3-C4 -180°; C3-C4-O6-H14 0° | 9.6 |

CS/C=C(/O)CC(C)(C)C:

| conformer | shape | relative energy (kJ/mol) |
| --- | --- | --- |
| 1 | C1-S2-C3-C4 -121°; C3-C4-O5-H15 1°; C3-C4-C6-C7 -100°; C4-C6-C7-C8 179° | 0.0 |
| 2 | C1-S2-C3-C4 -116°; C3-C4-O5-H15 0°; C3-C4-C6-C7 104°; C4-C6-C7-C8 64° | 1.4 |
| 3 | C1-S2-C3-C4 128°; C3-C4-O5-H15 179°; C3-C4-C6-C7 100°; C4-C6-C7-C8 179° | 3.5 |